Reaction energies (calculated, gas phase, 298.15 K, ±0.6 kcal/mol):

{"reaction": "CSCC=CCC(C)C + BrBr -> CSCC(Br)C(Br)CC(C)C", "delta_h_kcal_per_mol": -26.6, "gibbs_energy_of_reaction_kcal_per_mol": -14.4}
{"reaction": "CSCC=CCC(C)C + Br -> CSCCC(Br)CC(C)C", "delta_h_kcal_per_mol": -15.4, "gibbs_energy_of_reaction_kcal_per_mol": -4.3}
{"reaction": "CSCC=CCC(C)C + ClCl -> CSC(Cl)C=CCC(C)C + Cl", "delta_h_kcal_per_mol": -28.5, "gibbs_energy_of_reaction_kcal_per_mol": -27.9}
{"reaction": "CSCC=CCC(C)C + C -> C=CCSC + CCC(C)C", "delta_h_kcal_per_mol": 5.8, "gibbs_energy_of_reaction_kcal_per_mol": 3.8}
{"reaction": "CSCC=CCC(C)C + O -> CSCC(O)CCC(C)C", "delta_h_kcal_per_mol": -10.4, "gibbs_energy_of_reaction_kcal_per_mol": 1.6}
{"reaction": "CSCC=CCC(C)C + ClCl -> CSCC=CCC(C)(C)Cl + Cl", "delta_h_kcal_per_mol": -33.7, "gibbs_energy_of_reaction_kcal_per_mol": -32.5}
{"reaction": "CSCC=CCC(C)C + O -> CSCCC(O)CC(C)C", "delta_h_kcal_per_mol": -10.2, "gibbs_energy_of_reaction_kcal_per_mol": 2.1}
{"reaction": "CSCC=CCC(C)C + Br -> CSCC(Br)CCC(C)C", "delta_h_kcal_per_mol": -16.6, "gibbs_energy_of_reaction_kcal_per_mol": -5.0}